Bond lengths and angles of C1C[C@@H]2CSO[C@@H]2CN1 (computed, gas phase, atoms numbered as in the SMILES, hydrogens last)

bond: length (Å)
C1-C2: 1.525
C2-C3: 1.527
C3-C4: 1.530
C4-S5: 1.827
S5-O6: 1.679
O6-C7: 1.428
C7-C8: 1.519
C8-N9: 1.453
N9-C1: 1.458
C7-C3: 1.529

angle: value (degrees)
C2-C1-N9: 113.2
C1-C2-C3: 111.3
C2-C3-C4: 111.6
C2-C3-C7: 110.4
C4-C3-C7: 105.0
C3-C4-S5: 103.8
C4-S5-O6: 94.9
S5-O6-C7: 108.1
O6-C7-C8: 108.1
O6-C7-C3: 105.0
C8-C7-C3: 113.7
C7-C8-N9: 114.5
C8-N9-C1: 111.3